A relaxed molecule, computed positions (Å). Atoms in the order of the SMILES, hydrogens last

**N#C[C@H](CCF)c1ccc(F)cc1**

atom,x (Å),y (Å),z (Å)
N1,1.321,0.783,-3.361
C2,1.011,0.907,-2.254
C3,0.660,1.027,-0.836
C4,1.946,0.897,0.005
C5,1.686,1.079,1.479
F6,1.087,2.318,1.693
C7,-0.396,0.015,-0.443
C8,-1.396,0.379,0.454
C9,-2.342,-0.548,0.879
C10,-2.266,-1.838,0.389
F11,-3.175,-2.738,0.793
C12,-1.289,-2.232,-0.507
C13,-0.352,-1.293,-0.921
H14,0.257,2.029,-0.683
H15,2.383,-0.091,-0.153
H16,2.669,1.639,-0.335
H17,2.616,1.061,2.043
H18,1.010,0.321,1.868
H19,-1.435,1.393,0.831
H20,-3.126,-0.280,1.572
H21,-1.275,-3.247,-0.874
H22,0.407,-1.581,-1.636

Bonds of each atom but hydrogen, with their lengths:
N1: C2 1.156
C2: N1 1.156, C3 1.466
C3: C2 1.466, C4 1.542, C7 1.515, H14 1.091
C4: C3 1.542, C5 1.508, H15 1.092, H16 1.090
C5: C4 1.508, F6 1.393, H17 1.088, H18 1.088
F6: C5 1.393
C7: C3 1.515, C8 1.392, C13 1.393
C8: C7 1.392, C9 1.391, H19 1.083
C9: C8 1.391, C10 1.382, H20 1.080
C10: C9 1.382, F11 1.341, C12 1.383
F11: C10 1.341
C12: C10 1.383, C13 1.390, H21 1.079
C13: C7 1.393, C12 1.390, H22 1.082

Angles: N1–C2–C3 178°, C2–C3–C4 109°, C2–C3–C7 111°, C4–C3–C7 113°, C3–C4–C5 112°, C4–C5–F6 109°, C3–C7–C8 120°, C3–C7–C13 121°, C8–C7–C13 119°, C7–C8–C9 121°, C8–C9–C10 118°, C9–C10–F11 119°, C9–C10–C12 122°, F11–C10–C12 119°, C10–C12–C13 118°, C7–C13–C12 121°